Computed geometry (isolated molecules, Å, at the energy minimum)

**C[C@]12CCC[C@@H]1CCOC[C@@H]2NO, C10H19NO2**

32
C[C@]12CCC[C@@H]1CCOC[C@@H]2NO
H -1.36 1.28 -0.61
H 0.42 -2.31 -1.13
H 0.26 -2.56 1.34
C 0.28 1.20 -2.00
H -1.18 1.01 1.87
H 0.64 -1.07 3.07
C -0.58 -1.87 1.45
C -0.68 -0.97 -2.37
H -1.61 -0.39 -2.37
H -0.48 2.83 0.74
C -0.75 -1.05 0.17
H 1.93 -0.46 -0.70
C -0.20 0.52 1.85
C 1.64 -0.17 0.31
H 1.28 1.63 -2.02
H -1.46 -2.48 1.65
H 1.61 3.63 -0.35
O 0.44 -0.11 -2.51
N -0.02 2.69 -0.15
H 0.52 1.20 2.30
H -0.36 1.79 -2.66
H 1.88 -1.00 0.97
H -1.08 -0.83 3.32
C 0.16 0.19 0.39
C -0.56 -1.83 -1.12
H 2.25 0.68 0.61
C -0.26 1.31 -0.57
C -0.30 -0.84 2.56
H -1.31 -2.62 -1.16
H -1.78 -0.66 0.17
H -0.69 -1.61 -3.25
O 1.37 2.87 0.18

Rotational constants (GHz): 0.975, 0.869, 0.546

**CCOP(=O)(O)O, C2H7O4P**

14
CCOP(=O)(O)O
H 1.10 -0.27 1.18
H 2.00 -2.41 0.26
O -2.23 0.45 0.73
H 2.33 -1.06 -0.84
O 0.01 0.15 -0.51
O -1.52 1.90 -1.26
P -1.12 1.09 0.03
O -0.31 2.14 0.88
C 1.54 -1.67 -0.40
H -0.86 2.54 1.55
H 1.01 -2.19 -1.20
C 0.59 -0.81 0.39
H -0.22 -1.40 0.83
H -2.33 1.55 -1.65

Rotational constants (GHz): 4.142, 1.408, 1.386

**OB(ONc1nnccc1CC1CCNCC1)OC(F)(F)F, C11H16BF3N4O3**

38
OB(ONc1nnccc1CC1CCNCC1)OC(F)(F)F
H 1.79 3.56 -2.25
O -2.28 0.26 0.32
N 2.53 -1.53 2.27
H 1.68 -1.14 -2.61
C 1.56 -1.59 -0.51
H 0.59 -2.08 2.78
F -6.14 1.71 0.84
C 0.95 -1.02 -1.80
C -0.65 0.93 -1.27
F -5.81 1.04 2.86
B -3.37 1.12 0.36
C 0.59 0.44 -1.73
C 1.12 2.76 -1.98
H 0.08 -1.61 -2.09
C 1.48 1.42 -2.11
H 3.72 -2.57 0.94
C 1.26 -2.16 1.92
O -3.61 2.14 -0.46
H -1.38 -0.90 -0.91
H 4.36 -1.01 1.43
C 2.87 -0.91 -0.13
H 2.46 1.16 -2.49
H 3.59 -0.98 -0.95
N -0.95 2.22 -1.19
F -4.82 2.81 2.14
H 2.69 0.16 0.05
C -5.22 1.59 1.80
H 2.37 -0.58 2.57
H 1.46 -3.22 1.76
N -0.06 3.15 -1.52
H -2.78 2.38 -0.92
C 0.60 -1.57 0.68
H 1.79 -2.64 -0.73
C 3.45 -1.53 1.14
H -0.31 -2.14 0.46
N -1.71 0.06 -0.97
H 0.29 -0.54 0.89
O -4.20 0.80 1.42

Rotational constants (GHz): 0.437, 0.141, 0.118

**CC(=O)Cc1ccc([N+](=O)[O-])s1, C7H7NO3S**

19
CC(=O)Cc1ccc([N+](=O)[O-])s1
C -1.61 0.73 -0.53
H -1.84 1.26 -1.45
H -2.41 0.02 -0.32
H -1.36 2.02 2.71
O 1.65 -3.88 -0.33
C 1.96 -0.39 -0.96
O -1.35 2.93 0.34
C -0.30 0.01 -0.66
H 3.00 -0.20 -1.16
S -0.20 -1.68 -0.39
C 1.49 -1.64 -0.67
N 2.26 -2.85 -0.59
H -0.95 0.38 2.13
C -1.61 1.23 2.00
H 1.06 1.62 -1.14
C -1.52 1.76 0.59
H -2.63 0.88 2.18
C 0.92 0.56 -0.95
O 3.46 -2.77 -0.80

Rotational constants (GHz): 2.190, 0.419, 0.388

**N=C(N)CBr, C2H5BrN2**

10
N=C(N)CBr
H -1.30 0.69 -1.18
N 1.65 -0.10 -0.46
H 0.14 1.05 -2.01
H 2.05 -0.64 0.30
N -0.31 0.89 -1.12
C 0.41 0.12 -0.25
C -0.32 -0.31 0.99
H 0.28 -1.00 1.57
Br -1.99 -1.24 0.59
H -0.60 0.55 1.59

Rotational constants (GHz): 8.232, 1.595, 1.424